## Bond strengths, calculated (gas phase, 298.15 K, ±2 kJ/mol)

### O=C(O)C(Oc1ccccc1)C(=O)O

bond	radicals formed	bond dissociation enthalpy (kJ/mol)
C-O	O=[C]C(Oc1ccccc1)C(=O)O + hydroxyl radical, [OH]	457.8
C-C	O=[C]O + O=C(O)[CH]Oc1ccccc1	318.2
C-O	O=C(O)[CH]C(=O)O + phenoxy radical, [O]c1ccccc1	226.1
C-O	[O]C(C(=O)O)C(=O)O + phenyl radical, [c]1ccccc1	428.9
O-H	[O]C(=O)C(Oc1ccccc1)C(=O)O + hydrogen atom, [H]	469.5
C-H	O=C(O)[C](Oc1ccccc1)C(=O)O + hydrogen atom, [H]	352.4
C-H	O=C(O)C(Oc1[c]cccc1)C(=O)O + hydrogen atom, [H]	469.7
C-H	O=C(O)C(Oc1c[c]ccc1)C(=O)O + hydrogen atom, [H]	471.5
C-H	O=C(O)C(Oc1cc[c]cc1)C(=O)O + hydrogen atom, [H]	475.0

### CN(C)C1CCCC(C2CC2)C1

bond	radicals formed	bond dissociation enthalpy (kJ/mol)
C-N	methyl radical, [CH3] + C[N]C1CCCC(C2CC2)C1	319.2
C-N	C[N]C + [CH]1CCCC(C2CC2)C1	323.8
C-C	CN(C)C1C[CH]CCC1 + [CH]1CC1	411.3
C-H	[CH2]N(C)C1CCCC(C2CC2)C1 + hydrogen atom, [H]	381.1
C-H	CN(C)[C]1CCCC(C2CC2)C1 + hydrogen atom, [H]	384.7
C-H	CN(C)C1[CH]CCC(C2CC2)C1 + hydrogen atom, [H]	413.6
C-H	CN(C)C1C[CH]CC(C2CC2)C1 + hydrogen atom, [H]	413.3
C-H	CN(C)C1CC[CH]C(C2CC2)C1 + hydrogen atom, [H]	414.3
C-H	CN(C)C1CCC[C](C2CC2)C1 + hydrogen atom, [H]	402.4
C-H	CN(C)C1CCCC([C]2CC2)C1 + hydrogen atom, [H]	445.3
C-H	CN(C)C1CCCC(C2[CH]C2)C1 + hydrogen atom, [H]	454.9
C-H	CN(C)C1[CH]C(C2CC2)CCC1 + hydrogen atom, [H]	414.8

### CC(C)c1ccnc(CN)c1

bond	radicals formed	bond dissociation enthalpy (kJ/mol)
C-C	methyl radical, [CH3] + C[CH]c1ccnc(CN)c1	322.6
C-C	isopropyl radical, C[CH]C + NCc1c[c]ccn1	421.5
C-C	CC(C)c1c[c]ncc1 + [CH2]N	385.7
C-N	[CH2]c1cc(C(C)C)ccn1 + amino radical, [NH2]	314.0
C-H	[CH2]C(C)c1ccnc(CN)c1 + hydrogen atom, [H]	425.6
C-H	C[C](C)c1ccnc(CN)c1 + hydrogen atom, [H]	363.1
C-H	CC(C)c1[c]cnc(CN)c1 + hydrogen atom, [H]	472.8
C-H	CC(C)c1c[c]nc(CN)c1 + hydrogen atom, [H]	447.3
C-H	CC(C)c1ccnc([CH]N)c1 + hydrogen atom, [H]	321.7
N-H	CC(C)c1ccnc(C[NH])c1 + hydrogen atom, [H]	417.9
C-H	CC(C)c1[c]c(CN)ncc1 + hydrogen atom, [H]	469.4